**Vibrations, calculated (gas phase, harmonic)**

CC[C@@H](O)C(=O)OCC#N, C6H9NO3:

Frequencies (harmonic, cm-1): 36, 57, 72, 106, 167, 223, 230, 253, 306, 324, 358, 390, 446, 519, 613, 634, 774, 807, 867, 920, 935, 1011, 1045, 1060, 1094, 1111, 1180, 1243, 1274, 1309, 1314, 1355, 1384, 1405, 1422, 1455, 1479, 1490, 1508, 1515, 1803, 2304, 3015, 3040, 3063, 3099, 3102, 3118, 3137, 3163, 3770
Zero-point energy: 397 kJ/mol
Entropy at 298.15 K (vibrations below 60 cm^-1 counted as 60): 433.2 J/(mol K)
Rotational constants (GHz): 2.756, 0.748, 0.671

CC[C@@H](O)C(=O)OCC(C)(C)C, C9H18O3:

Frequencies (harmonic, cm-1): 20, 42, 70, 91, 105, 160, 198, 223, 229, 243, 252, 266, 272, 335, 336, 344, 396, 410, 418, 459, 526, 548, 652, 758, 783, 828, 883, 936, 939, 956, 958, 965, 965, 1008, 1034, 1066, 1084, 1094, 1112, 1181, 1241, 1261, 1262, 1284, 1311, 1314, 1327, 1352, 1383, 1401, 1404, 1407, 1420, 1436, 1465, 1486, 1489, 1493, 1495, 1503, 1508, 1513, 1514, 1518, 1529, 1781, 3019, 3028, 3029, 3034, 3039, 3050, 3058, 3098, 3101, 3102, 3105, 3108, 3112, 3115, 3118, 3122, 3133, 3748
Zero-point energy: 696 kJ/mol
Entropy at 298.15 K (vibrations below 60 cm^-1 counted as 60): 498.1 J/(mol K)
Rotational constants (GHz): 1.687, 0.480, 0.441

CC[C@@H](O)C(=O)OCC(C)C, C8H16O3:

Frequencies (harmonic, cm-1): 28, 48, 71, 95, 102, 160, 204, 224, 236, 242, 261, 265, 343, 360, 402, 417, 429, 520, 543, 651, 779, 812, 851, 888, 919, 936, 952, 968, 994, 1011, 1038, 1094, 1113, 1168, 1180, 1196, 1215, 1262, 1282, 1290, 1312, 1337, 1351, 1380, 1384, 1410, 1417, 1421, 1430, 1466, 1490, 1496, 1499, 1508, 1512, 1514, 1515, 1522, 1779, 3020, 3032, 3032, 3038, 3040, 3052, 3059, 3099, 3103, 3105, 3112, 3116, 3120, 3130, 3135, 3749
Zero-point energy: 623 kJ/mol
Entropy at 298.15 K (vibrations below 60 cm^-1 counted as 60): 477.7 J/(mol K)
Rotational constants (GHz): 2.050, 0.514, 0.489

CC[C@@H](O)C(=O)OCCN, C6H13NO3:

Frequencies (harmonic, cm-1): 48, 60, 83, 113, 147, 180, 231, 239, 255, 296, 337, 389, 405, 449, 532, 533, 655, 771, 805, 824, 872, 881, 902, 933, 998, 1022, 1076, 1092, 1111, 1145, 1177, 1223, 1254, 1279, 1312, 1316, 1346, 1384, 1391, 1393, 1416, 1422, 1462, 1487, 1493, 1496, 1506, 1516, 1669, 1782, 3029, 3037, 3057, 3058, 3076, 3097, 3107, 3114, 3134, 3141, 3501, 3586, 3749
Zero-point energy: 523 kJ/mol
Entropy at 298.15 K (vibrations below 60 cm^-1 counted as 60): 443.8 J/(mol K)
Rotational constants (GHz): 2.013, 0.891, 0.732

CC[C@@H](O)C(=O)OCNC(C)=O, C7H13NO4:

Frequencies (harmonic, cm-1): 22, 29, 40, 67, 88, 103, 120, 179, 223, 236, 274, 337, 353, 362, 391, 435, 500, 523, 578, 611, 654, 700, 777, 799, 871, 897, 938, 988, 1004, 1018, 1060, 1092, 1122, 1147, 1166, 1181, 1243, 1276, 1296, 1311, 1341, 1347, 1387, 1405, 1417, 1438, 1464, 1477, 1486, 1490, 1496, 1505, 1518, 1545, 1766, 1774, 3017, 3042, 3045, 3057, 3098, 3117, 3118, 3133, 3139, 3167, 3200, 3650, 3753
Zero-point energy: 547 kJ/mol
Entropy at 298.15 K (vibrations below 60 cm^-1 counted as 60): 494.9 J/(mol K)
Rotational constants (GHz): 1.551, 0.459, 0.418

CC[C@@H](O)C(=O)OCOC, C6H12O4:

Frequencies (harmonic, cm-1): 44, 52, 78, 106, 130, 184, 195, 232, 241, 305, 339, 393, 411, 467, 530, 601, 666, 771, 806, 872, 924, 967, 976, 1018, 1093, 1110, 1129, 1171, 1186, 1209, 1234, 1258, 1280, 1314, 1342, 1348, 1383, 1422, 1438, 1463, 1478, 1490, 1501, 1508, 1513, 1516, 1522, 1799, 3020, 3033, 3038, 3057, 3062, 3092, 3097, 3115, 3133, 3160, 3172, 3753
Zero-point energy: 489 kJ/mol
Entropy at 298.15 K (vibrations below 60 cm^-1 counted as 60): 444.8 J/(mol K)
Rotational constants (GHz): 2.093, 0.889, 0.734